# Conformers, computed (gas phase, atoms numbered as in the SMILES, hydrogens last, machine-learned potential, ±0.004 eV)

## O=C(N[C@@H]1CCC[C@H]1/C=C/c1c[nH]cn1)[C@]12CCCC[C@@H]1CC2

conformer  shape                                                                                                                                                            relative energy (eV)
1          O1-C2-N3-C4 -10°; C2-N3-C4-C5 59°; C7-C8-C9-C10 -133°; C9-C10-C11-C12 180°; O1-C2-C16-C17 110°; C2 on C16 axial; C23 on C16 equatorial; C22 on C21 equatorial    0.000
2          O1-C2-N3-C4 12°; C2-N3-C4-C5 -117°; C7-C8-C9-C10 -129°; C9-C10-C11-C12 -180°; O1-C2-C16-C17 129°; C2 on C16 axial; C23 on C16 equatorial; C22 on C21 equatorial  0.002
3          O1-C2-N3-C4 4°; C2-N3-C4-C5 -148°; C7-C8-C9-C10 -8°; C9-C10-C11-C12 -28°; O1-C2-C16-C17 129°; C2 on C16 axial; C23 on C16 equatorial; C22 on C21 equatorial      0.070
4          O1-C2-N3-C4 9°; C2-N3-C4-C5 -81°; C7-C8-C9-C10 113°; C9-C10-C11-C12 14°; O1-C2-C16-C17 129°; C2 on C16 axial; C23 on C16 equatorial; C22 on C21 equatorial       0.079
5          O1-C2-N3-C4 2°; C2-N3-C4-C5 -87°; C7-C8-C9-C10 -6°; C9-C10-C11-C12 -178°; O1-C2-C16-C17 -47°; C2 on C16 axial; C23 on C16 equatorial; C22 on C21 equatorial      0.125

## CS[C@@H]1CCC[C@@]2(Cl)CN(C=O)CC[C@@H]2S1

conformer  shape                                    relative energy (eV)
1          C1-S2-C3-C4 -166°; C9-N10-C11-O12 -170°  0.000
2          C1-S2-C3-C4 64°; C9-N10-C11-O12 -170°    0.095
3          C1-S2-C3-C4 71°; C9-N10-C11-O12 4°       0.109
4          C1-S2-C3-C4 56°; C9-N10-C11-O12 -170°    0.129

## CS[C@@H]1CCC[C@@]2(Cl)CN(C=O)CC[C@H]2S1

conformer  shape                                    relative energy (eV)
1          C1-S2-C3-C4 -55°; C9-N10-C11-O12 -171°   0.000
2          C1-S2-C3-C4 58°; C9-N10-C11-O12 3°       0.069
3          C1-S2-C3-C4 -177°; C9-N10-C11-O12 -170°  0.082
4          C1-S2-C3-C4 15°; C9-N10-C11-O12 2°       0.152
5          C1-S2-C3-C4 -173°; C9-N10-C11-O12 -171°  0.190

## CS[C@@H]1CCC[C@]2(Cl)CN(C=O)CC[C@@H]2S1

conformer  shape                                   relative energy (eV)
1          C1-S2-C3-C4 -166°; C9-N10-C11-O12 169°  0.000
2          C1-S2-C3-C4 61°; C9-N10-C11-O12 -2°     0.101
3          C1-S2-C3-C4 -166°; C9-N10-C11-O12 -3°   0.112
4          C1-S2-C3-C4 -62°; C9-N10-C11-O12 169°   0.127